Proton affinities of CC(C)CC(C)(C)N (computed, gas phase, 298.15 K, from a machine-learned potential, ±1.9 kJ/mol)

ion formed,atom,proton affinity (kJ/mol)
CC(C)CC(C)(C)[NH3+],N,948.3